Distorted molecules: computed positions (Å), relaxed positions (Å), forces (eV/Å, ±0.009) and work on the way back, half of force times distance (eV); atoms in the order of the SMILES, hydrogens last

## COOCCO

14
positions, relaxed positions, forces, work
C 1.641 -1.326 -0.657 1.744 -1.503 -0.591 7.253 -13.602 -0.732 1.553
O 1.131 -0.297 -0.335 1.117 -0.248 -0.417 -4.889 10.114 0.745 0.251
O -0.335 -0.540 -0.718 -0.298 -0.502 -0.659 1.185 0.625 1.486 0.078
C -0.839 -0.216 0.509 -0.976 -0.069 0.513 -8.145 4.659 -2.731 0.895
C -0.916 1.552 0.788 -0.912 1.433 0.662 -8.547 -5.561 -3.653 0.544
O -1.525 1.980 -0.553 -1.459 2.081 -0.468 -6.017 5.389 13.486 0.647
H 2.801 -1.309 -0.523 2.802 -1.309 -0.431 -1.716 0.512 -0.385 -0.019
H 1.452 -1.883 -1.612 1.581 -1.880 -1.599 -0.009 1.372 0.028 0.002
H 1.387 -2.200 0.103 1.382 -2.225 0.142 0.298 0.905 -0.895 -0.030
H -2.193 -0.418 0.210 -2.004 -0.389 0.342 3.925 0.338 1.239 0.458
H -0.579 -0.668 1.371 -0.568 -0.577 1.391 1.384 -2.215 2.332 -0.070
H -1.610 1.691 1.696 -1.507 1.737 1.522 0.970 0.206 -1.989 0.228
H 0.004 1.682 0.944 0.122 1.742 0.832 7.111 2.428 0.844 0.445
H -1.113 1.683 -1.186 -1.021 1.709 -1.239 7.196 -5.173 -9.776 0.523

Sum of the work: 5.505 eV. Energy above the relaxed shape: 5.479 eV

## C#C/C=C\Cc1ccc(C(F)(F)F)cc1

24
positions, relaxed positions, forces, work
C 4.376 0.753 -0.904 4.376 0.753 -0.904 0.037 -0.040 -0.005 0.000
C 3.451 1.520 -0.780 3.451 1.520 -0.780 -0.030 0.027 0.008 0.000
C 2.361 2.432 -0.659 2.361 2.432 -0.659 0.018 0.008 -0.021 0.000
C 1.338 2.261 0.189 1.338 2.261 0.189 -0.023 -0.005 0.010 0.000
C 1.183 1.094 1.117 1.183 1.094 1.117 -0.009 0.012 -0.001 0.000
C 0.039 0.205 0.689 0.039 0.205 0.689 0.029 0.029 -0.003 0.000
C -1.111 0.084 1.462 -1.111 0.084 1.462 0.005 -0.060 -0.006 0.000
C -2.163 -0.728 1.050 -2.163 -0.728 1.050 -0.231 0.019 0.066 0.000
C -2.064 -1.423 -0.146 -2.064 -1.423 -0.146 -0.050 -0.051 -1.053 0.000
C -3.165 -2.340 -0.582 -3.165 -2.340 -0.582 -0.851 -0.452 -1.438 0.000
F -4.335 -2.033 -0.012 -4.335 -2.033 -0.012 0.785 -0.251 -1.276 0.000
F -2.902 -3.617 -0.264 -2.902 -3.617 -0.264 -0.349 0.987 -1.161 0.000
F -3.402 -2.297 -2.306 -3.347 -2.306 -1.908 0.687 -0.167 4.920 0.999
C -0.919 -1.311 -0.932 -0.919 -1.311 -0.932 0.109 -0.034 -0.060 0.000
C 0.122 -0.497 -0.515 0.122 -0.497 -0.515 -0.018 -0.035 0.014 0.000
H 5.190 0.079 -1.008 5.190 0.079 -1.008 -0.013 0.015 -0.001 0.000
H 2.380 3.300 -1.306 2.380 3.300 -1.306 0.001 -0.013 0.011 0.000
H 0.545 2.998 0.192 0.545 2.998 0.192 -0.003 0.005 -0.003 0.000
H 2.109 0.520 1.132 2.109 0.520 1.132 -0.006 -0.005 0.006 0.000
H 0.996 1.455 2.130 0.996 1.455 2.130 0.007 -0.004 -0.004 0.000
H -1.187 0.624 2.396 -1.187 0.624 2.396 -0.016 -0.021 -0.006 0.000
H -3.053 -0.816 1.655 -3.053 -0.816 1.655 -0.003 0.026 0.013 0.000
H -0.850 -1.851 -1.865 -0.850 -1.851 -1.865 -0.074 0.015 -0.002 0.000
H 1.009 -0.400 -1.127 1.009 -0.400 -1.127 -0.002 -0.003 -0.007 0.000

Sum of the work: 0.999 eV. Energy above the relaxed shape: 1.479 eV

## C=CCCC(=O)O[C@H](C)CC(N)=O

28
positions, relaxed positions, forces, work
C 0.061 2.865 0.742 0.034 2.890 0.781 -1.700 0.841 1.385 0.060
C 1.315 2.487 0.927 1.293 2.480 0.930 0.059 -0.503 -0.995 0.000
C 2.152 1.963 -0.206 2.150 1.971 -0.185 0.437 -0.170 0.436 0.003
C 2.603 0.482 0.060 2.573 0.515 0.046 -0.577 1.285 -0.742 0.035
C 1.392 -0.360 0.168 1.378 -0.387 0.184 -1.454 -3.061 3.132 0.077
O 1.095 -1.044 1.197 1.105 -1.028 1.174 0.953 1.984 -2.504 0.049
O 0.627 -0.392 -0.906 0.631 -0.384 -0.927 -0.055 0.419 -0.766 0.010
C -0.586 -1.216 -0.877 -0.560 -1.206 -0.874 1.039 -0.387 0.951 0.013
C -1.034 -1.381 -2.278 -1.020 -1.398 -2.297 0.502 -1.187 -1.189 0.025
C -1.630 -0.552 -0.012 -1.626 -0.540 0.004 0.131 0.566 0.839 0.010
C -2.415 -1.560 0.763 -2.406 -1.588 0.772 -0.760 -1.424 0.781 0.020
N -1.735 -2.080 1.841 -1.729 -2.100 1.832 0.229 0.807 -0.665 -0.004
O -3.552 -1.942 0.472 -3.525 -1.945 0.455 1.189 0.619 0.130 0.014
H -0.555 3.218 1.621 -0.550 3.235 1.621 0.764 -0.431 -1.089 -0.002
H -0.467 2.879 -0.212 -0.440 2.892 -0.192 0.429 -0.097 0.130 0.006
H 1.736 2.460 1.912 1.737 2.481 1.921 0.186 0.103 0.354 0.003
H 1.601 2.039 -1.151 1.613 2.051 -1.130 0.145 -0.148 0.261 0.003
H 3.052 2.577 -0.293 3.056 2.575 -0.267 0.032 -0.092 -0.081 -0.001
H 3.172 0.178 -0.817 3.175 0.166 -0.794 0.215 -0.223 0.173 0.004
H 3.160 0.395 0.985 3.157 0.421 0.958 0.155 -0.035 -0.056 0.000
H -0.265 -2.175 -0.422 -0.266 -2.159 -0.435 -0.305 0.484 -0.313 0.006
H -1.954 -1.971 -2.316 -1.937 -1.986 -2.298 0.131 0.046 0.133 0.002
H -0.263 -1.903 -2.885 -0.265 -1.917 -2.885 -0.472 0.221 0.418 -0.001
H -1.225 -0.449 -2.769 -1.227 -0.435 -2.759 -0.143 0.700 -0.075 0.005
H -2.329 0.015 -0.591 -2.323 0.028 -0.607 -0.294 0.363 -0.468 0.005
H -1.138 0.124 0.704 -1.142 0.135 0.709 -0.142 -0.220 -0.240 -0.002
H -2.114 -2.868 2.292 -2.130 -2.888 2.308 -0.603 -0.727 0.367 0.015
H -0.752 -1.908 1.997 -0.755 -1.880 1.957 -0.087 0.263 -0.306 0.010

Sum of the work: 0.365 eV. Energy above the relaxed shape: 0.374 eV

## O/N=C(\CCl)Cc1ccco1

19
positions, relaxed positions, forces, work
O 2.379 -2.176 1.589 2.357 -2.149 1.584 -0.329 0.525 -0.411 0.012
N 2.201 -0.832 1.181 2.181 -0.823 1.168 -1.793 -0.014 -1.995 0.031
C 1.302 -0.716 0.199 1.319 -0.712 0.232 2.806 1.312 2.828 0.073
C 0.558 -1.817 -0.335 0.545 -1.850 -0.355 -1.144 -2.332 -0.864 0.055
Cl 0.883 -1.997 -2.108 0.914 -2.002 -2.102 0.120 0.068 -0.068 0.001
C 1.076 0.710 -0.289 1.072 0.678 -0.289 -0.475 -1.778 -1.613 0.029
C -0.363 1.051 -0.227 -0.364 1.053 -0.222 0.028 0.538 0.661 0.002
C -1.322 1.323 -1.133 -1.314 1.274 -1.164 0.409 -0.633 -2.082 0.049
C -2.537 1.574 -0.452 -2.525 1.571 -0.457 0.802 0.168 0.494 0.003
C -2.229 1.518 0.852 -2.214 1.499 0.859 1.236 -0.523 0.717 0.017
O -0.876 1.177 1.024 -0.901 1.183 1.026 -1.533 0.363 0.100 0.020
H 3.025 -2.053 2.278 3.021 -2.054 2.271 0.269 -0.100 0.295 -0.002
H 0.834 -2.812 0.098 0.799 -2.790 0.114 -0.405 1.193 -0.205 0.019
H -0.529 -1.633 -0.317 -0.522 -1.659 -0.282 0.487 -0.148 0.319 0.009
H 1.360 0.739 -1.372 1.383 0.729 -1.333 0.002 0.143 0.897 0.017
H 1.682 1.344 0.298 1.684 1.369 0.288 0.612 0.836 0.495 0.009
H -1.188 1.243 -2.217 -1.168 1.228 -2.229 -0.050 0.159 0.608 -0.005
H -3.463 1.830 -0.871 -3.489 1.805 -0.872 -0.965 0.195 -0.402 0.010
H -2.784 1.649 1.754 -2.778 1.648 1.760 -0.076 0.026 0.225 0.000

Sum of the work: 0.350 eV. Energy above the relaxed shape: 0.352 eV

## C=C(F)CO/C=C\c1ccc(C#N)cc1

25
positions, relaxed positions, forces, work
C -1.471 -3.182 0.425 -1.465 -3.188 0.408 1.961 0.025 1.605 -0.008
C -0.581 -3.462 1.423 -0.620 -3.468 1.384 -3.049 -0.681 -2.925 0.119
F -0.636 -4.637 2.052 -0.665 -4.649 2.032 -0.018 -0.545 0.281 0.001
C 0.478 -2.661 1.943 0.472 -2.614 1.943 -0.308 3.147 1.330 0.075
O 0.573 -1.402 1.271 0.578 -1.380 1.263 0.386 0.045 -0.646 0.004
C 1.284 -1.426 0.088 1.260 -1.434 0.090 -0.613 -0.123 0.552 0.008
C 1.326 -0.421 -0.801 1.303 -0.430 -0.795 -1.457 0.600 1.942 0.020
C 0.631 0.893 -0.751 0.639 0.869 -0.750 0.284 -1.508 0.903 0.020
C 0.823 1.712 -1.855 0.831 1.741 -1.831 -1.027 1.863 0.721 0.032
C 0.225 2.980 -1.874 0.234 2.989 -1.868 0.271 0.103 -0.139 0.001
C -0.569 3.399 -0.783 -0.578 3.396 -0.808 0.153 0.787 -2.194 0.026
C -1.217 4.683 -0.837 -1.202 4.686 -0.835 1.069 -1.665 0.128 0.006
N -1.679 5.728 -0.871 -1.705 5.729 -0.859 -0.840 1.648 -0.081 0.011
C -0.809 2.557 0.242 -0.782 2.541 0.278 0.534 -2.146 2.176 0.064
C -0.183 1.296 0.341 -0.180 1.293 0.308 0.145 1.034 -2.117 0.034
H -1.421 -2.239 -0.083 -1.405 -2.233 -0.087 0.112 0.211 0.001 0.002
H -2.176 -3.895 0.088 -2.211 -3.907 0.107 -0.512 -0.585 0.016 0.013
H 0.201 -2.367 2.982 0.262 -2.383 2.986 0.507 -0.410 -0.478 0.018
H 1.409 -3.142 1.927 1.418 -3.163 1.903 1.342 -0.899 0.114 0.014
H 1.786 -2.365 -0.102 1.799 -2.357 -0.092 0.159 -0.001 -0.063 0.001
H 1.907 -0.626 -1.632 1.918 -0.621 -1.665 1.055 -0.214 -1.559 0.031
H 1.461 1.419 -2.646 1.459 1.429 -2.654 0.435 -0.327 -0.670 0.001
H 0.382 3.682 -2.701 0.392 3.650 -2.706 -0.053 -0.459 0.350 0.006
H -1.395 2.854 1.082 -1.411 2.861 1.096 -0.489 0.329 0.243 0.007
H -0.364 0.632 1.149 -0.341 0.646 1.154 -0.045 -0.225 0.513 -0.001

Sum of the work: 0.501 eV. Energy above the relaxed shape: 0.494 eV